Conformers (calculated, isolated molecules, atoms numbered as in the SMILES, hydrogens last, ±0.1 kcal/mol)

**COc1csnc1C(=O)[C@@H]1CCO[C@@H]2NCC[C@H](C)[C@@H]21**

conformer	shape	energy above the lowest (kcal/mol)
1	C1-O2-C3-C4 94°; N6-C7-C8-O9 -138°; C7-C8-C10-C11 -140°; C8 on C10 axial; N15 on C14 axial; C18 on C20 equatorial; O13 on C14 equatorial; C19 on C18 equatorial; C10 on C20 axial	0.00
2	C1-O2-C3-C4 0°; N6-C7-C8-O9 -160°; C7-C8-C10-C11 -168°	0.71
3	C1-O2-C3-C4 2°; N6-C7-C8-O9 160°; C7-C8-C10-C11 -86°; C8 on C10 axial; N15 on C14 axial; C18 on C20 equatorial; O13 on C14 equatorial; C19 on C18 equatorial; C10 on C20 axial	0.89
4	C1-O2-C3-C4 -2°; N6-C7-C8-O9 54°; C7-C8-C10-C11 -138°; C8 on C10 axial; N15 on C14 axial; C18 on C20 equatorial; O13 on C14 equatorial; C19 on C18 equatorial; C10 on C20 axial	1.30

**COc1csnc1C(=O)[C@@H]1CCO[C@@H]2NCC[C@H](C)[C@H]21**

conformer	shape	energy above the lowest (kcal/mol)
1	C1-O2-C3-C4 0°; N6-C7-C8-O9 -172°; C7-C8-C10-C11 -95°; C8 on C10 equatorial; N15 on C14 equatorial; C18 on C20 equatorial; O13 on C14 equatorial; C19 on C18 equatorial; C10 on C20 equatorial	0.00
2	C1-O2-C3-C4 0°; N6-C7-C8-O9 173°; C7-C8-C10-C11 -95°; C8 on C10 equatorial; N15 on C14 equatorial; C18 on C20 equatorial; O13 on C14 equatorial; C19 on C18 equatorial; C10 on C20 equatorial	0.05
3	C1-O2-C3-C4 0°; N6-C7-C8-O9 150°; C7-C8-C10-C11 79°; C8 on C10 equatorial; N15 on C14 equatorial; C18 on C20 equatorial; O13 on C14 equatorial; C19 on C18 equatorial; C10 on C20 equatorial	1.33
4	C1-O2-C3-C4 115°; N6-C7-C8-O9 169°; C7-C8-C10-C11 74°; C8 on C10 equatorial; N15 on C14 equatorial; C18 on C20 equatorial; O13 on C14 equatorial; C19 on C18 equatorial; C10 on C20 equatorial	3.36

**CC(=O)CCC(=N)Oc1ccccc1**

conformer	shape	energy above the lowest (kcal/mol)
1	C1-C2-C4-C5 -62°; C2-C4-C5-C6 -53°; C4-C5-C6-N7 108°; C5-C6-O8-C9 166°; C6-O8-C9-C10 104°	0.00
2	C1-C2-C4-C5 176°; C2-C4-C5-C6 -56°; C4-C5-C6-N7 151°; C5-C6-O8-C9 169°; C6-O8-C9-C10 -69°	0.59
3	C1-C2-C4-C5 150°; C2-C4-C5-C6 -67°; C4-C5-C6-N7 -4°; C5-C6-O8-C9 -17°; C6-O8-C9-C10 111°	0.77
4	C1-C2-C4-C5 168°; C2-C4-C5-C6 -73°; C4-C5-C6-N7 106°; C5-C6-O8-C9 175°; C6-O8-C9-C10 -65°	1.26
5	C1-C2-C4-C5 -166°; C2-C4-C5-C6 74°; C4-C5-C6-N7 -92°; C5-C6-O8-C9 -176°; C6-O8-C9-C10 118°	1.29